Calculated effects of one substituent (gas phase, 298.15 K, ±0.5 kcal/mol):

**Deprotonation enthalpy**

substituent: molecule | product | deprotonation enthalpy (kcal/mol)
ethyl: CCNC(B(O)O)C(=O)O | CCNC(B(O)O)C(=O)[O-] | 331.1
dimethylamino: CN(C)NC(B(O)O)C(=O)O | CN(C)NC(B(O)O)C(=O)[O-] | 329.3
methylsulfonyl: CS(=O)(=O)NC(B(O)O)C(=O)O | CS(=O)(=O)NC(B(O)O)C(=O)[O-] | 315.1
fluoro: O=C(O)C(NF)B(O)O | O=C([O-])C(NF)B(O)O | 321.2
formyl: O=CNC(B(O)O)C(=O)O | O=CNC(B(O)O)C(=O)[O-] | 324.6

**Hydrolysis of the C(=O)-O bond with O**

substituent: molecule | product | reaction enthalpy (kcal/mol)
trifluoromethyl: O=C(OCC(F)(F)F)C(O)C(F)(F)F | O=C(O)C(O)C(F)(F)F + OCC(F)(F)F | 1.1
ethynyl: C#CC(O)C(=O)OCC(F)(F)F | C#CC(O)C(=O)O + OCC(F)(F)F | 1.3
formyl: O=CC(O)C(=O)OCC(F)(F)F | O=CC(O)C(=O)O + OCC(F)(F)F | -1.0
vinyl: C=CC(O)C(=O)OCC(F)(F)F | C=CC(O)C(=O)O + OCC(F)(F)F | 1.4
cyclopropyl: O=C(OCC(F)(F)F)C(O)C1CC1 | O=C(O)C(O)C1CC1 + OCC(F)(F)F | 1.2

**Proton affinity**

substituent: molecule | product | proton affinity (kcal/mol)
fluoromethyl: O=CCCCF | [OH+]=CCCCF | 194.8
4-fluorophenyl: O=CCCc1ccc(F)cc1 | [OH+]=CCCc1ccc(F)cc1 | 194.6
bromo: O=CCCBr | [OH+]=CCCBr | 187.9
difluoromethyl: O=CCCC(F)F | [OH+]=CCCC(F)F | 187.0
2-furyl: O=CCCc1ccco1 | [OH+]=CCCc1ccco1 | 199.7